## Calculated reaction enthalpies from bond strengths (gas phase, 298.15 K, bond dissociation enthalpies in kJ/mol, ±2 kJ/mol)

CC(=O)OCNS(=O)(=O)CC=O + ClCl → CC(=O)OCNS(=O)(=O)CCl + O=CCl; broken C-C in CC(=O)OCNS(=O)(=O)CC=O 350.8, Cl-Cl in ClCl 242.0; formed C-Cl in CC(=O)OCNS(=O)(=O)CCl 339.4, C-Cl in O=CCl 347.1; ΔH 592.8 - 686.5 = -93.7 kJ/mol